Bonds broken and formed, computed (gas phase, 298.15 K, bond dissociation enthalpies in kJ/mol, from a machine-learned potential, ±2 kJ/mol)

CCC1CC(NC(C)=O)CO1 + Br → CC(=O)Br + CCC1CC(N)CO1: ΔH 61 kJ/mol
  broken: C-N in CCC1CC(NC(C)=O)CO1 403, Br-H in Br 365
  formed: C-Br in CC(=O)Br 290, N-H in CCC1CC(N)CO1 417